Interaction energies, calculated (isolated molecules, molecules kept rigid in the shapes that they have in contact, zero with the same shapes far apart, ±0.4 kJ/mol)

N=C/C=C/S and O, N···H:

distance (Å): energy (kJ/mol)
- 1.55: -12
- 1.75: -29
- 1.95: -33
- 2.15: -31
- 2.35: -27
- 2.65: -20
- 2.95: -15
- 3.45: -9
- 3.95: -5
- 4.95: -2
- 5.95: -1
- 7.95: 0

C/C=C(/C)O and C, C···C:

- 3.38: -2
- 3.58: -5
- 3.78: -6
- 3.98: -6
- 4.18: -5
- 4.48: -4
- 4.78: -3
- 5.28: -2
- 5.78: -1
- 6.78: 0
- 7.78: 0
- 9.78: 0

CC(C)C=O and C#N, O···H:

- 1.64: -11
- 1.84: -23
- 2.04: -25
- 2.24: -24
- 2.44: -21
- 2.74: -17
- 3.04: -13
- 3.54: -9
- 4.04: -6
- 5.04: -3
- 6.04: -2
- 8.04: -1

S=C=NCCCl and CNC(C)=O, S···C:

- 3.28: -33
- 3.48: -41
- 3.68: -43
- 3.88: -41
- 4.08: -38
- 4.38: -33
- 4.68: -27
- 5.18: -19
- 5.68: -14
- 6.68: -7
- 7.68: -4
- 9.68: -1